**Geometry of O=C(c1ccc2nc3ncsc3cc2c1)c1ccccn1, C16H9N3OS, computed (isolated molecules, Å, at the energy minimum)**

30
O=C(c1ccc2nc3ncsc3cc2c1)c1ccccn1
H -0.9270 3.6429 -2.0874
N -0.9799 -3.6450 0.8693
H -2.4534 -0.0192 1.2548
C 2.6372 3.1839 -0.8568
C 1.0309 -2.7492 -0.0317
C 2.2241 0.7416 -0.7015
C 0.9149 4.6498 -1.6171
C -0.7660 -1.2202 0.6212
H 2.8890 5.3065 -1.0645
N -2.9981 -4.4793 1.7667
C -4.1154 -4.0154 2.2055
H 2.7889 -1.8254 -0.8070
C -0.2721 -2.5517 0.5008
C 2.2162 4.4675 -1.1664
H 0.5430 5.6298 -1.8772
O 3.4210 0.5284 -0.7783
C -2.1794 -3.4308 1.3612
C 1.7912 -1.6852 -0.4178
C 0.0395 -0.1335 0.1949
H 3.6412 2.9714 -0.5229
S -4.3454 -2.2833 2.1988
C 0.0896 3.5380 -1.7311
C -2.0536 -1.0193 1.1542
H -0.3546 0.8680 0.2750
H 1.3895 -3.7651 -0.1110
C 1.7305 2.1336 -0.9938
C -2.7596 -2.1349 1.5251
H -4.9100 -4.6476 2.5735
C 1.2938 -0.3544 -0.3167
N 0.4739 2.2982 -1.4199

Rotational constants (GHz): 0.702, 0.136, 0.116